Computed positions (Å), a relaxed molecule. Atoms in the order of the SMILES, hydrogens last

# NC[C@@H]1C=C[C@@H](c2ccc([N+](=O)[O-])cc2)C=C1

Positions:
N1 -2.153 -1.962 3.368
C2 -2.957 -1.974 2.158
C3 -2.312 -1.318 0.915
C4 -1.064 -2.046 0.526
C5 0.149 -1.493 0.503
C6 0.413 -0.043 0.800
C7 1.109 0.616 -0.378
C8 2.386 1.155 -0.249
C9 3.020 1.758 -1.331
C10 2.348 1.808 -2.541
N11 3.006 2.440 -3.689
O12 2.402 2.452 -4.752
O13 4.119 2.915 -3.515
C14 1.075 1.280 -2.704
C15 0.461 0.686 -1.613
C16 -0.850 0.699 1.140
C17 -2.058 0.136 1.162
H18 -1.275 -2.439 3.204
H19 -1.916 -1.009 3.616
H20 -3.901 -1.469 2.368
H21 -3.199 -3.011 1.918
H22 -3.046 -1.416 0.105
H23 -1.169 -3.098 0.284
H24 1.010 -2.091 0.226
H25 1.100 0.023 1.650
H26 2.895 1.105 0.704
H27 4.009 2.180 -1.250
H28 0.591 1.343 -3.666
H29 -0.531 0.268 -1.714
H30 -0.744 1.757 1.347
H31 -2.921 0.746 1.403

Double bonds: C4=C5, N11=O12, C16=C17
Aromatic bonds: C7:C8, C7:C15, C8:C9, C9:C10, C10:C14, C14:C15

Angles: N1–C2–C3 116°, C2–C3–C4 111°, C2–C3–C17 111°, C4–C3–C17 112°, C3–C4–C5 124°, C4–C5–C6 124°, C5–C6–C7 110°, C5–C6–C16 112°, C7–C6–C16 110°, C6–C7–C8 121°, C6–C7–C15 120°, C8–C7–C15 119°, C7–C8–C9 121°, C8–C9–C10 118°, C9–C10–N11 119°, C9–C10–C14 122°, N11–C10–C14 119°, C10–N11–O12 118°, C10–N11–O13 118°, O12–N11–O13 125°, C10–C14–C15 118°, C7–C15–C14 121°, C6–C16–C17 124°, C3–C17–C16 124°

C6 [C@@H]: H25, C7, C16 clockwise seen from C5